Distorted molecules: calculated positions (Å) and forces (eV/Å, ±0.009); atoms in the order of the SMILES, hydrogens last

C=C/C=C(/CCO)C(=O)CC(=O)O:

Energy above the relaxed shape: 0.61 eV

atom  x (Å)  y (Å)  z (Å)  Fx (eV/Å)  Fy (eV/Å)  Fz (eV/Å)
C1    -1.73  -2.81  -2.24  0.50       -1.36      -0.63
C2    -1.49  -1.84  -1.40  1.59       1.62       0.95
C3    -0.07  -1.47  -1.07  -2.95      0.60       0.32
C4    0.36   -0.49  -0.28  -0.15      0.68       0.57
C5    1.85   -0.29  -0.06  -0.92      1.36       1.53
C6    2.33   0.98   -0.80  0.91       -0.43      2.15
O7    1.63   2.11   -0.26  -0.22      -2.41      1.10
C8    -0.62  0.41   0.43   -1.84      0.93       -1.52
O9    -1.67  0.82   -0.12  2.19       -1.11      0.95
C10   -0.28  0.85   1.81   0.71       -1.43      1.95
C11   -1.35  1.42   2.76   -1.10      0.30       -2.41
O12   -1.20  1.46   3.93   0.19       0.08       1.06
O13   -2.46  1.88   2.13   0.45       0.69       4.55
H14   -2.72  -3.12  -2.47  -0.45      -0.14      -0.30
H15   -0.90  -3.40  -2.66  -0.42      0.19       0.05
H16   -2.28  -1.23  -1.00  -0.01      -0.07      0.13
H17   0.64   -2.08  -1.49  1.52       -1.39      -0.97
H18   2.36   -1.17  -0.39  0.54       -0.43      -0.33
H19   2.04   -0.16  1.05   0.01       -0.15      -1.19
H20   3.43   1.07   -0.63  -0.71      0.11       -0.18
H21   2.14   0.85   -1.82  -0.28      -0.01      -1.64
H22   1.86   2.83   -0.79  0.48       2.07       -1.33
H23   0.16   -0.01  2.42   -0.39      0.98       -0.96
H24   0.53   1.58   1.75   0.11       0.20       -0.07
H25   -2.41  1.66   1.25   0.24       -0.88      -3.75

N#CC/C=C/[C@@H](C=O)C1CC1:

Energy above the relaxed shape: 0.44 eV

atom  x (Å)  y (Å)  z (Å)  Fx (eV/Å)  Fy (eV/Å)  Fz (eV/Å)
N1    3.02   -3.42  -1.09  0.00       0.04       0.02
C2    2.99   -2.42  -0.51  0.01       -0.05      -0.03
C3    2.93   -1.16  0.24   -0.01      0.01       0.00
C4    1.51   -0.80  0.60   -0.01      0.02       -0.01
C5    0.94   0.35   0.25   0.05       -0.02      -0.03
C6    -0.47  0.70   0.59   0.26       0.30       0.13
C7    -0.57  2.01   1.33   4.35       3.39       1.03
O8    0.45   2.82   1.58   -4.99      -3.94      -1.22
C9    -1.35  0.80   -0.65  -0.02      0.06       0.00
C10   -2.82  0.53   -0.53  -0.01      0.00       -0.01
C11   -1.93  -0.46  -1.22  0.00       -0.02      0.00
H12   3.53   -1.28  1.13   0.00       0.00       0.01
H13   3.38   -0.37  -0.36  0.00       0.01       0.00
H14   0.96   -1.54  1.17   -0.01      -0.02      0.02
H15   1.50   1.08   -0.31  -0.01      0.00       0.01
H16   -0.91  -0.07  1.24   0.00       0.02       0.02
H17   -1.60  2.29   1.65   0.40       0.18       0.02
H18   -1.05  1.56   -1.35  0.01       0.01       0.00
H19   -3.50  1.12   -1.13  0.00       0.00       0.00
H20   -3.21  0.26   0.44   0.00       0.00       0.00
H21   -2.00  -0.54  -2.30  0.01       0.01       0.02
H22   -1.70  -1.38  -0.71  0.00       0.00       0.01

C=C[C@@H](O/C=C\CC#N)[N+](=O)[O-]:

Energy above the relaxed shape: 0.62 eV

atom  x (Å)  y (Å)  z (Å)  Fx (eV/Å)  Fy (eV/Å)  Fz (eV/Å)
C1    -1.50  -0.64  2.50   2.67       1.42       0.80
C2    -2.05  -0.86  1.35   -0.42      0.23       -2.10
C3    -1.50  -0.26  0.04   -2.38      -0.86      0.88
O4    -0.36  0.41   0.25   1.12       0.69       -0.74
C5    0.02   1.20   -0.85  -0.74      -0.12      0.94
C6    1.26   1.29   -1.25  1.75       -2.04      1.09
C7    2.44   0.36   -0.72  -4.25      -0.81      0.22
C8    3.44   1.15   -0.14  3.16       2.23       2.23
N9    4.25   1.82   0.40   -1.79      -1.44      -1.29
N10   -1.31  -1.45  -0.88  0.15       -2.25      -2.37
O11   -2.36  -1.97  -1.36  1.84       1.32       1.29
O12   -0.16  -1.83  -1.17  -1.61      0.82       0.77
H13   -1.81  -1.06  3.41   -0.66      -0.49      0.91
H14   -0.58  -0.02  2.54   -0.73      -0.40      0.05
H15   -2.93  -1.46  1.25   -0.41      -0.32      -0.29
H16   -2.32  0.29   -0.47  0.64       -0.06      0.23
H17   -0.80  1.79   -1.25  0.04       0.10       -0.13
H18   1.54   1.95   -2.01  0.16       1.07       -1.15
H19   1.92   -0.36  0.02   1.16       1.10       -0.96
H20   2.79   -0.23  -1.54  0.30       -0.19      -0.39

C/C(=C/c1ccncc1)[C@@H]1CO1:

Energy above the relaxed shape: 2.53 eV

atom  x (Å)  y (Å)  z (Å)  Fx (eV/Å)  Fy (eV/Å)  Fz (eV/Å)
C1    -0.03  2.87   -0.01  -4.66      2.19       0.49
C2    0.03   1.49   -0.17  -1.40      -6.27      6.03
C3    -0.17  0.67   1.01   0.79       -0.04      -4.96
C4    -0.17  -0.83  1.06   0.11       0.11       0.26
C5    0.40   -1.51  2.12   1.52       0.82       0.88
C6    0.41   -2.93  2.15   -1.00      -0.66      -1.60
N7    -0.17  -3.71  1.20   0.20       3.12       0.18
C8    -0.78  -2.91  0.18   -0.84      -11.39     0.87
C9    -0.79  -1.67  0.10   -1.83      9.30       -2.33
C10   0.24   0.83   -1.39  2.40       -1.69      -5.38
C11   0.72   1.64   -2.59  -0.54      -2.16      -1.34
O12   -0.66  1.12   -2.56  1.42       0.08       1.18
H13   0.85   3.28   -0.23  3.55       2.11       -0.82
H14   -0.37  3.15   1.01   0.34       -0.11      -0.81
H15   -0.79  3.24   -0.75  0.65       0.15       0.70
H16   -0.33  1.15   1.91   -0.11      1.00       1.83
H17   1.02   -0.94  2.87   -1.07      -0.88      -0.76
H18   0.87   -3.47  2.94   0.28       -0.08      0.42
H19   -1.41  -3.66  -0.46  1.21       1.89       0.64
H20   -1.43  -1.13  -0.71  1.34       -1.16      1.39
H21   0.70   -0.26  -1.53  -1.40      2.33       1.09
H22   0.69   2.72   -2.59  0.38       0.08       0.11
H23   1.38   1.11   -3.41  -1.33      1.26       1.91

O=C(CCF)C(=O)C[N+](=O)[O-]:

Energy above the relaxed shape: 2.02 eV

atom  x (Å)  y (Å)  z (Å)  Fx (eV/Å)  Fy (eV/Å)  Fz (eV/Å)
O1    0.50   0.11   -1.24  2.32       -2.10      -13.60
C2    0.19   0.30   -0.22  -0.06      1.62       14.85
C3    1.31   0.33   0.92   -3.16      2.64       -0.87
C4    2.62   0.70   0.43   2.80       -0.48      -1.84
F5    2.66   2.06   0.07   -0.25      -0.56      -0.24
C6    -1.24  0.40   0.31   -1.13      1.21       0.52
O7    -1.61  0.94   1.36   1.07       -1.42      -2.46
C8    -2.18  -0.16  -0.75  -3.16      -2.45      7.11
N9    -1.93  -1.64  -0.89  -0.56      2.16       -1.08
O10   -1.24  -2.15  -0.10  2.32       -1.20      3.09
O11   -2.43  -2.20  -1.80  -1.51      -0.77      -2.24
H12   0.89   1.05   1.64   0.57       0.03       0.19
H13   1.32   -0.57  1.41   -0.03      -2.42      1.02
H14   2.99   0.03   -0.49  -1.03      1.61       1.80
H15   3.39   0.61   1.20   -0.23      -0.19      -0.08
H16   -2.15  0.28   -1.62  0.20       2.31       -4.79
H17   -3.24  -0.12  -0.24  1.83       0.02       -1.37

C=C(C)/C=C\N:

Energy above the relaxed shape: 0.20 eV

atom  x (Å)  y (Å)  z (Å)  Fx (eV/Å)  Fy (eV/Å)  Fz (eV/Å)
C1    1.09   -0.21  -1.09  -1.80      0.80       -0.85
C2    -0.23  -0.06  -0.73  2.50       0.09       0.20
C3    -1.18  0.61   -1.65  -0.55      -1.36      -0.36
C4    -0.70  -0.48  0.60   -2.34      0.00       -2.36
C5    -0.08  -0.46  1.75   2.13       0.32       0.88
N6    1.27   -0.14  1.95   -0.73      -0.47      1.71
H7    1.43   0.14   -2.06  -0.16      0.01       0.07
H8    1.81   -0.69  -0.51  0.73       -0.71      0.90
H9    -0.74  0.86   -2.62  0.02       -0.05      0.20
H10   -1.60  1.49   -1.21  -0.30      0.74       0.33
H11   -2.01  -0.10  -1.81  0.18       0.45       -0.14
H12   -1.76  -0.75  0.60   0.45       0.03       0.23
H13   -0.60  -0.78  2.62   -0.27      -0.16      0.73
H14   1.49   0.20   2.89   -0.20      -0.23      -0.93
H15   1.68   0.39   1.22   0.34       0.54       -0.59

COC(=O)[C@H]1CC[C@@H](OC(F)(F)F)CC1:

Energy above the relaxed shape: 0.16 eV

atom  x (Å)  y (Å)  z (Å)  Fx (eV/Å)  Fy (eV/Å)  Fz (eV/Å)
C1    1.19   3.21   -2.12  -0.02      0.02       0.03
O2    1.53   1.97   -1.50  0.00       -0.02      0.00
C3    0.68   0.96   -1.76  -0.01      0.03       -0.01
O4    -0.30  1.10   -2.45  0.00       -0.01      0.01
C5    1.13   -0.33  -1.11  0.01       0.02       0.02
C6    1.52   -0.13  0.36   0.00       0.01       0.00
C7    0.29   0.18   1.22   0.01       0.00       -0.02
C8    -0.73  -0.93  1.08   -0.08      -0.12      0.01
O9    -1.92  -0.58  1.84   0.03       0.01       0.00
C10   -2.12  -1.28  2.95   -0.03      -0.02      0.00
F11   -3.20  -0.82  3.56   0.02       0.00       -0.01
F12   -1.09  -1.20  3.81   0.00       0.01       0.00
F13   -2.30  -2.59  2.72   0.00       0.02       0.01
C14   -1.15  -1.14  -0.36  -1.48      -1.81      -0.13
C15   0.06   -1.41  -1.25  -0.06      -0.09      0.01
H16   0.21   3.55   -1.76  0.01       -0.01      0.00
H17   1.15   3.10   -3.20  0.00       -0.01      -0.02
H18   1.96   3.91   -1.82  0.00       0.00       0.00
H19   2.03   -0.63  -1.66  -0.01      -0.01      0.00
H20   2.25   0.66   0.46   0.00       0.00       0.00
H21   1.98   -1.05  0.72   0.00       0.00       0.00
H22   0.57   0.29   2.26   -0.01      -0.01      -0.01
H23   -0.17  1.11   0.89   -0.01      0.02       0.00
H24   -0.32  -1.86  1.48   -0.01      0.03       0.00
H25   -1.93  -2.05  -0.43  1.70       2.01       0.15
H26   -1.66  -0.24  -0.71  -0.07      -0.07      -0.01
H27   0.51   -2.37  -0.96  -0.01      0.02       -0.01
H28   -0.25  -1.50  -2.28  0.00       0.00       0.00

O=C(CF)C(=O)c1ccc([N+](=O)[O-])cc1:

Energy above the relaxed shape: 1.33 eV

atom  x (Å)  y (Å)  z (Å)  Fx (eV/Å)  Fy (eV/Å)  Fz (eV/Å)
O1    0.75   -1.17  2.58   -0.07      0.11       -0.21
C2    0.20   -1.94  1.83   -0.13      -0.66      -0.56
C3    -0.27  -3.32  2.26   -0.07      0.03       0.01
F4    -0.07  -3.48  3.60   0.00       0.01       0.02
C5    -0.03  -1.65  0.34   -1.03      -4.99      -4.04
O6    -0.28  -2.81  -0.51  1.39       6.58       4.92
C7    0.02   -0.27  -0.19  -0.13      -1.12      -0.16
C8    -0.03  0.87   0.62   0.00       0.10       0.16
C9    -0.02  2.13   0.04   0.02       -0.08      0.04
C10   0.07   2.23   -1.33  0.00       0.00       -0.01
N11   0.09   3.57   -1.94  -0.02      0.03       -0.01
O12   0.01   4.53   -1.19  0.01       0.00       0.01
O13   0.18   3.64   -3.16  0.01       -0.02      0.00
C14   0.12   1.12   -2.17  0.00       -0.04      0.00
C15   0.10   -0.13  -1.58  0.00       0.01       -0.20
H16   0.28   -4.08  1.71   0.01       0.03       -0.03
H17   -1.33  -3.43  2.04   0.03       0.01       0.00
H18   -0.08  0.77   1.69   -0.01      0.01       0.00
H19   -0.06  3.02   0.64   0.00       -0.01      0.01
H20   0.19   1.25   -3.23  0.00       0.00       0.00
H21   0.13   -1.03  -2.19  -0.01      0.01       0.04